## Calculated bond lengths and angles (isolated molecules, atoms numbered as in the SMILES, hydrogens last)

### c1ccc2c(c1)CCC[C@@H](Oc1cocn1)O2

{"bond": "C1:C2", "length_angstrom": 1.390}
{"bond": "C2:C3", "length_angstrom": 1.390}
{"bond": "C3:C4", "length_angstrom": 1.388}
{"bond": "C4:C5", "length_angstrom": 1.396}
{"bond": "C5:C6", "length_angstrom": 1.394}
{"bond": "C5-C7", "length_angstrom": 1.504}
{"bond": "C7-C8", "length_angstrom": 1.531}
{"bond": "C8-C9", "length_angstrom": 1.524}
{"bond": "C9-C10", "length_angstrom": 1.508}
{"bond": "C10-O11", "length_angstrom": 1.408}
{"bond": "O11-C12", "length_angstrom": 1.349}
{"bond": "C12:C13", "length_angstrom": 1.351}
{"bond": "C13:O14", "length_angstrom": 1.374}
{"bond": "O14:C15", "length_angstrom": 1.342}
{"bond": "C15:N16", "length_angstrom": 1.292}
{"bond": "C10-O17", "length_angstrom": 1.419}
{"bond": "C6:C1", "length_angstrom": 1.391}
{"bond": "N16:C12", "length_angstrom": 1.380}
{"bond": "O17-C4", "length_angstrom": 1.380}
{"bond": "C1-H18", "length_angstrom": 1.081}
{"bond": "C2-H19", "length_angstrom": 1.081}
{"bond": "C3-H20", "length_angstrom": 1.080}
{"bond": "C6-H21", "length_angstrom": 1.083}
{"bond": "C7-H22", "length_angstrom": 1.090}
{"bond": "C7-H23", "length_angstrom": 1.093}
{"bond": "C8-H24", "length_angstrom": 1.091}
{"bond": "C8-H25", "length_angstrom": 1.093}
{"bond": "C9-H26", "length_angstrom": 1.092}
{"bond": "C9-H27", "length_angstrom": 1.091}
{"bond": "C10-H28", "length_angstrom": 1.093}
{"bond": "C13-H29", "length_angstrom": 1.071}
{"bond": "C15-H30", "length_angstrom": 1.075}

{"angle": "C2-C1-C6", "value_degrees": 119.8}
{"angle": "C1-C2-C3", "value_degrees": 119.8}
{"angle": "C2-C3-C4", "value_degrees": 119.6}
{"angle": "C3-C4-C5", "value_degrees": 121.7}
{"angle": "C3-C4-O17", "value_degrees": 118.4}
{"angle": "C5-C4-O17", "value_degrees": 119.9}
{"angle": "C4-C5-C6", "value_degrees": 117.7}
{"angle": "C4-C5-C7", "value_degrees": 120.8}
{"angle": "C6-C5-C7", "value_degrees": 121.5}
{"angle": "C5-C6-C1", "value_degrees": 121.4}
{"angle": "C5-C7-C8", "value_degrees": 114.4}
{"angle": "C7-C8-C9", "value_degrees": 114.2}
{"angle": "C8-C9-C10", "value_degrees": 113.0}
{"angle": "C9-C10-O11", "value_degrees": 106.9}

### CS[C@@H]1CCCC[C@@](C)(/C(Cl)=C\c2ncco2)[C@H]1C(C)C

{"bond": "C1-S2", "length_angstrom": 1.801}
{"bond": "S2-C3", "length_angstrom": 1.826}
{"bond": "C3-C4", "length_angstrom": 1.535}
{"bond": "C4-C5", "length_angstrom": 1.526}
{"bond": "C5-C6", "length_angstrom": 1.523}
{"bond": "C6-C7", "length_angstrom": 1.525}
{"bond": "C7-C8", "length_angstrom": 1.538}
{"bond": "C8-C9", "length_angstrom": 1.540}
{"bond": "C8-C10", "length_angstrom": 1.531}
{"bond": "C10-Cl11", "length_angstrom": 1.757}
{"bond": "C10=C12", "length_angstrom": 1.343}
{"bond": "C12-C13", "length_angstrom": 1.457}
{"bond": "C13:N14", "length_angstrom": 1.297}
{"bond": "N14:C15", "length_angstrom": 1.388}
{"bond": "C15:C16", "length_angstrom": 1.349}
{"bond": "C16:O17", "length_angstrom": 1.363}
{"bond": "C8-C18", "length_angstrom": 1.560}
{"bond": "C18-C19", "length_angstrom": 1.555}
{"bond": "C19-C20", "length_angstrom": 1.529}
{"bond": "C19-C21", "length_angstrom": 1.528}
{"bond": "C18-C3", "length_angstrom": 1.558}
{"bond": "O17:C13", "length_angstrom": 1.361}
{"bond": "C1-H22", "length_angstrom": 1.090}
{"bond": "C1-H23", "length_angstrom": 1.088}
{"bond": "C1-H24", "length_angstrom": 1.087}
{"bond": "C3-H25", "length_angstrom": 1.092}
{"bond": "C4-H26", "length_angstrom": 1.092}
{"bond": "C4-H27", "length_angstrom": 1.091}
{"bond": "C5-H28", "length_angstrom": 1.092}
{"bond": "C5-H29", "length_angstrom": 1.091}
{"bond": "C6-H30", "length_angstrom": 1.093}
{"bond": "C6-H31", "length_angstrom": 1.092}
{"bond": "C7-H32", "length_angstrom": 1.084}
{"bond": "C7-H33", "length_angstrom": 1.094}
{"bond": "C9-H34", "length_angstrom": 1.083}
{"bond": "C9-H35", "length_angstrom": 1.086}
{"bond": "C9-H36", "length_angstrom": 1.092}
{"bond": "C12-H37", "length_angstrom": 1.083}
{"bond": "C15-H38", "length_angstrom": 1.074}
{"bond": "C16-H39", "length_angstrom": 1.073}
{"bond": "C18-H40", "length_angstrom": 1.094}
{"bond": "C19-H41", "length_angstrom": 1.092}
{"bond": "C20-H42", "length_angstrom": 1.090}
{"bond": "C20-H43", "length_angstrom": 1.092}
{"bond": "C20-H44", "length_angstrom": 1.090}
{"bond": "C21-H45", "length_angstrom": 1.086}
{"bond": "C21-H46", "length_angstrom": 1.090}
{"bond": "C21-H47", "length_angstrom": 1.091}

{"angle": "C1-S2-C3", "value_degrees": 101.1}
{"angle": "S2-C3-C4", "value_degrees": 110.2}
{"angle": "S2-C3-C18", "value_degrees": 106.2}
{"angle": "C4-C3-C18", "value_degrees": 121.8}
{"angle": "C3-C4-C5", "value_degrees": 117.4}
{"angle": "C4-C5-C6", "value_degrees": 114.1}
{"angle": "C5-C6-C7", "value_degrees": 116.0}
{"angle": "C6-C7-C8", "value_degrees": 117.4}
{"angle": "C7-C8-C9", "value_degrees": 108.9}
{"angle": "C7-C8-C10", "value_degrees": 109.0}
{"angle": "C7-C8-C18", "value_degrees": 115.5}
{"angle": "C9-C8-C10", "value_degrees": 106.1}
{"angle": "C9-C8-C18", "value_degrees": 110.4}
{"angle": "C10-C8-C18", "value_degrees": 106.6}

### CS[C@@H]1CCCC[C@](C)(/C(Cl)=C/c2ncco2)[C@@H]1C(C)C

{"bond": "C1-S2", "length_angstrom": 1.801}
{"bond": "S2-C3", "length_angstrom": 1.825}
{"bond": "C3-C4", "length_angstrom": 1.533}
{"bond": "C4-C5", "length_angstrom": 1.521}
{"bond": "C5-C6", "length_angstrom": 1.526}
{"bond": "C6-C7", "length_angstrom": 1.534}
{"bond": "C7-C8", "length_angstrom": 1.546}
{"bond": "C8-C9", "length_angstrom": 1.539}
{"bond": "C8-C10", "length_angstrom": 1.533}
{"bond": "C10-Cl11", "length_angstrom": 1.735}
{"bond": "C10=C12", "length_angstrom": 1.342}
{"bond": "C12-C13", "length_angstrom": 1.446}
{"bond": "C13:N14", "length_angstrom": 1.299}
{"bond": "N14:C15", "length_angstrom": 1.385}
{"bond": "C15:C16", "length_angstrom": 1.350}
{"bond": "C16:O17", "length_angstrom": 1.360}
{"bond": "C8-C18", "length_angstrom": 1.570}
{"bond": "C18-C19", "length_angstrom": 1.549}
{"bond": "C19-C20", "length_angstrom": 1.527}
{"bond": "C19-C21", "length_angstrom": 1.528}
{"bond": "C18-C3", "length_angstrom": 1.550}
{"bond": "O17:C13", "length_angstrom": 1.366}
{"bond": "C1-H22", "length_angstrom": 1.087}
{"bond": "C1-H23", "length_angstrom": 1.090}
{"bond": "C1-H24", "length_angstrom": 1.087}
{"bond": "C3-H25", "length_angstrom": 1.093}
{"bond": "C4-H26", "length_angstrom": 1.095}
{"bond": "C4-H27", "length_angstrom": 1.092}
{"bond": "C5-H28", "length_angstrom": 1.092}
{"bond": "C5-H29", "length_angstrom": 1.093}
{"bond": "C6-H30", "length_angstrom": 1.091}
{"bond": "C6-H31", "length_angstrom": 1.092}
{"bond": "C7-H32", "length_angstrom": 1.092}
{"bond": "C7-H33", "length_angstrom": 1.087}
{"bond": "C9-H34", "length_angstrom": 1.090}
{"bond": "C9-H35", "length_angstrom": 1.089}
{"bond": "C9-H36", "length_angstrom": 1.087}
{"bond": "C12-H37", "length_angstrom": 1.078}
{"bond": "C15-H38", "length_angstrom": 1.075}
{"bond": "C16-H39", "length_angstrom": 1.073}
{"bond": "C18-H40", "length_angstrom": 1.096}
{"bond": "C19-H41", "length_angstrom": 1.089}
{"bond": "C20-H42", "length_angstrom": 1.091}
{"bond": "C20-H43", "length_angstrom": 1.087}
{"bond": "C20-H44", "length_angstrom": 1.091}
{"bond": "C21-H45", "length_angstrom": 1.092}
{"bond": "C21-H46", "length_angstrom": 1.090}
{"bond": "C21-H47", "length_angstrom": 1.091}

{"angle": "C1-S2-C3", "value_degrees": 98.9}
{"angle": "S2-C3-C4", "value_degrees": 113.0}
{"angle": "S2-C3-C18", "value_degrees": 115.0}
{"angle": "C4-C3-C18", "value_degrees": 112.6}
{"angle": "C3-C4-C5", "value_degrees": 116.7}
{"angle": "C4-C5-C6", "value_degrees": 114.8}
{"angle": "C5-C6-C7", "value_degrees": 113.2}
{"angle": "C6-C7-C8", "value_degrees": 116.6}
{"angle": "C7-C8-C9", "value_degrees": 106.3}
{"angle": "C7-C8-C10", "value_degrees": 108.8}
{"angle": "C7-C8-C18", "value_degrees": 111.9}
{"angle": "C9-C8-C10", "value_degrees": 108.4}
{"angle": "C9-C8-C18", "value_degrees": 106.9}
{"angle": "C10-C8-C18", "value_degrees": 114.2}